Geometry and vibrations of CP(C)[C@H](C=O)CCN, C6H14NOP (calculated, gas phase, Å, at the energy minimum)

23
C6H14NOP
H -0.919 -0.043 1.162
H -0.376 -3.813 -0.263
H 2.311 -0.886 -1.302
C 0.749 1.111 0.426
C 1.463 -1.564 -1.378
H 1.305 1.220 -0.505
O -0.820 0.745 -1.935
C -0.777 -2.800 -0.240
H 0.896 3.215 0.792
H -1.561 -2.771 0.515
H -2.134 -0.336 -0.875
H -0.593 2.728 -0.006
C -1.148 0.158 -0.927
H -1.138 3.203 2.213
C 0.113 2.449 0.777
H 1.850 -2.557 -1.607
P 0.591 -1.662 0.234
H 1.465 0.834 1.205
N -0.625 2.351 2.037
H 0.019 2.236 2.809
H 0.817 -1.235 -2.192
H -1.208 -2.578 -1.216
C -0.280 -0.006 0.277

Harmonic vibrations (cm^-1): 39, 50, 102, 127, 153, 196, 206, 210, 242, 254, 278, 299, 324, 349, 471, 645, 686, 722, 729, 808, 826, 866, 875, 914, 927, 965, 967, 1012, 1032, 1102, 1126, 1168, 1180, 1286, 1321, 1325, 1335, 1359, 1398, 1423, 1424, 1467, 1467, 1480, 1482, 1485, 1524, 1660, 1750, 2935, 2998, 3029, 3031, 3033, 3063, 3085, 3100, 3119, 3120, 3124, 3131, 3504, 3591
Zero-point energy: 124.2 kcal/mol
Entropy at 298.15 K (vibrations below 60 cm^-1 counted as 60): 450.8 J/(mol K)
Rotational constants (GHz): 2.026, 0.838, 0.769